Conformers, computed (isolated molecules, atoms numbered as in the SMILES, hydrogens last, machine-learned potential, ±0.1 kcal/mol)

O=C(O)[C@H]1C(=O)NC(=O)[C@H]1C(F)F:

conformer: shape | energy above the lowest (kcal/mol)
- 1: O1-C2-O3-H14 175°; O1-C2-C4-C5 -157°; C8-C10-C11-F12 62°; hydrogen bond O3-H···O6 1.80 Å | 0.00
- 2: O1-C2-O3-H14 1°; O1-C2-C4-C5 -76°; C8-C10-C11-F12 164° | 0.74
- 3: O1-C2-O3-H14 -3°; O1-C2-C4-C5 -26°; C8-C10-C11-F12 -171° | 2.30
- 4: O1-C2-O3-H14 2°; O1-C2-C4-C5 144°; C8-C10-C11-F12 69° | 2.55

O=C(O)[C@H]1C(=O)NC(=O)[C@@H]1C(F)F:

- 1: O1-C2-O3-H14 170°; O1-C2-C4-C5 -137°; C8-C10-C11-F12 -62°; hydrogen bond O3-H···O6 1.92 Å | 0.00
- 2: O1-C2-O3-H14 2°; O1-C2-C4-C5 -92°; C8-C10-C11-F12 -65° | 0.08
- 3: O1-C2-O3-H14 2°; O1-C2-C4-C5 -87°; C8-C10-C11-F12 75° | 3.10
- 4: O1-C2-O3-H14 169°; O1-C2-C4-C5 -137°; C8-C10-C11-F12 -168°; hydrogen bond O3-H···O6 1.91 Å | 3.57
- 5: O1-C2-O3-H14 -1°; O1-C2-C4-C5 110°; C8-C10-C11-F12 72° | 4.39

CP(C)NS(=O)(=O)[C@]12CC[C@H]1OCN2:

- 1: C1-P2-N4-S5 -61°; P2-N4-S5-O6 -118°; N4-S5-C8-C9 -63° | 0.00
- 2: C1-P2-N4-S5 -56°; P2-N4-S5-O6 7°; N4-S5-C8-C9 -76° | 0.68
- 3: C1-P2-N4-S5 -151°; P2-N4-S5-O6 -155°; N4-S5-C8-C9 -73° | 1.73
- 4: C1-P2-N4-S5 86°; P2-N4-S5-O6 -147°; N4-S5-C8-C9 59° | 2.07
- 5: C1-P2-N4-S5 171°; P2-N4-S5-O6 13°; N4-S5-C8-C9 61° | 2.18

CP(C)NS(=O)(=O)[C@]12CC[C@@H]1OCN2:

- 1: C1-P2-N4-S5 43°; P2-N4-S5-O6 -113°; N4-S5-C8-C9 155° | 0.00
- 2: C1-P2-N4-S5 70°; P2-N4-S5-O6 -40°; N4-S5-C8-C9 97°; hydrogen bond N4-H···O12 2.11 Å; hydrogen bond N14-H···O7 2.13 Å | 0.63
- 3: C1-P2-N4-S5 -106°; P2-N4-S5-O6 31°; N4-S5-C8-C9 143° | 0.64
- 4: C1-P2-N4-S5 -149°; P2-N4-S5-O6 -160°; N4-S5-C8-C9 111°; hydrogen bond N14-H···O7 2.13 Å | 1.17

C=CN1CCNCC1:

conformer: shape; energy above the lowest (kcal/mol)
- 1: C1-C2-N3-C4 -8°; 0.00
- 2: C1-C2-N3-C4 8°; 0.55
- 3: C1-C2-N3-C4 156°; 6.51

Cn1ncnc1OC(=O)c1c(O)ccc2c1[C@H]([Si](C)(C)C)CC2:

conformer: shape | energy above the lowest (kcal/mol)
- 1: N5-C6-O7-C8 -112°; C6-O7-C8-O9 -7°; O7-C8-C10-C11 166°; C10-C11-O12-H28 5°; C16-C17-Si18-C19 -78°; hydrogen bond O12-H···O9 1.74 Å | 0.00
- 2: N5-C6-O7-C8 106°; C6-O7-C8-O9 9°; O7-C8-C10-C11 -177°; C10-C11-O12-H28 -2°; C16-C17-Si18-C19 -111°; hydrogen bond O12-H···O9 1.73 Å | 1.73
- 3: N5-C6-O7-C8 -96°; C6-O7-C8-O9 -13°; O7-C8-C10-C11 -13°; C10-C11-O12-H28 0°; C16-C17-Si18-C19 -68° | 3.91
- 4: N5-C6-O7-C8 109°; C6-O7-C8-O9 6°; O7-C8-C10-C11 -10°; C10-C11-O12-H28 6°; C16-C17-Si18-C19 170° | 3.99